**Bond dissociation enthalpies, calculated (isolated molecules, 298.15 K, ±2 kJ/mol)**

COC(=O)CCCCN(C)C:

bond  radicals formed                             bond dissociation enthalpy (kJ/mol)
C-O   C[O] (methoxy radical) + CN(C)CCCC[C]=O     420
C-H   [CH2]OC(=O)CCCCN(C)C + [H] (hydrogen atom)  415
C-H   COC(=O)C[CH]CCN(C)C + [H] (hydrogen atom)   413
C-H   COC(=O)CC[CH]CN(C)C + [H] (hydrogen atom)   410
C-C   CO[C]=O + [CH2]CCCN(C)C                     396
C-H   COC(=O)[CH]CCCN(C)C + [H] (hydrogen atom)   393
C-H   [CH2]N(C)CCCCC(=O)OC + [H] (hydrogen atom)  391
C-H   COC(=O)CCC[CH]N(C)C + [H] (hydrogen atom)   383
C-C   [CH2]CC(=O)OC + [CH2]CN(C)C                 376
C-O   [CH3] (methyl radical) + CN(C)CCCCC([O])=O  366
C-C   [CH2]C(=O)OC + [CH2]CCN(C)C                 363
C-C   [CH2]CCC(=O)OC + [CH2]N(C)C                 343
C-N   [CH2]CCCC(=O)OC + C[N]C                     334
C-N   C[N]CCCCC(=O)OC + [CH3] (methyl radical)    332

Clc1ccc2nc(-c3ccccc3)[nH]c2c1:

bond  radicals formed                                        bond dissociation enthalpy (kJ/mol)
C-C   Clc1ccc2n[c][nH]c2c1 + [c]1ccccc1 (phenyl radical)     522
C-H   Clc1[c]c2[nH]c(-c3ccccc3)nc2cc1 + [H] (hydrogen atom)  482
C-H   Clc1c[c]c2nc(-c3ccccc3)[nH]c2c1 + [H] (hydrogen atom)  480
C-H   Clc1[c]cc2nc(-c3ccccc3)[nH]c2c1 + [H] (hydrogen atom)  480
C-H   Clc1ccc2nc(-c3cc[c]cc3)[nH]c2c1 + [H] (hydrogen atom)  473
C-H   Clc1ccc2nc(-c3c[c]ccc3)[nH]c2c1 + [H] (hydrogen atom)  472
C-H   Clc1ccc2nc(-c3[c]cccc3)[nH]c2c1 + [H] (hydrogen atom)  466
C-Cl  [Cl] (chlorine atom) + [c]1ccc2nc(-c3ccccc3)[nH]c2c1   406
N-H   Clc1ccc2c(c1)[N]C(c1ccccc1)=N2 + [H] (hydrogen atom)   397

CSC1CC(S)N(C=O)C1CO:

bond  radicals formed                                   bond dissociation enthalpy (kJ/mol)
O-H   CSC1CC(S)N(C=O)C1C[O] + [H] (hydrogen atom)       441
C-H   CSC1[CH]C(S)N(C=O)C1CO + [H] (hydrogen atom)      406
C-O   [CH2]C1C(SC)CC(S)N1C=O + [OH] (hydroxyl radical)  403
C-H   CSC1CC(S)N([C]=O)C1CO + [H] (hydrogen atom)       394
C-H   CSC1CC(S)N(C=O)C1[CH]O + [H] (hydrogen atom)      392
C-H   [CH2]SC1CC(S)N(C=O)C1CO + [H] (hydrogen atom)     391
C-H   CSC1CC(S)N(C=O)[C]1CO + [H] (hydrogen atom)       384
C-H   CS[C]1CC(S)N(C=O)C1CO + [H] (hydrogen atom)       383
C-N   CSC1CC(S)[N]C1CO + [CH]=O (formyl radical)        383
C-H   CSC1C[C](S)N(C=O)C1CO + [H] (hydrogen atom)       379
S-H   CSC1CC([S])N(C=O)C1CO + [H] (hydrogen atom)       368
C-C   CSC1[CH]N(C=O)C(S)C1 + [CH2]O                     338
C-S   [CH3] (methyl radical) + O=CN1C(S)CC([S])C1CO     308
C-S   C[S] + O=CN1C(S)C[CH]C1CO                         301
C-S   CSC1C[CH]N(C=O)C1CO + [SH] (sulfanyl radical)     281

C#Cc1conc1NC:

bond  radicals formed                          bond dissociation enthalpy (kJ/mol)
C-C   [C]#C + CNc1[c]con1                      623
C-H   [C]#Cc1conc1NC + [H] (hydrogen atom)     534
C-H   C#Cc1[c]onc1NC + [H] (hydrogen atom)     495
C-N   C#Cc1[c]noc1 + C[NH]                     460
N-H   C#Cc1conc1[N]C + [H] (hydrogen atom)     395
C-H   C#Cc1conc1N[CH2] + [H] (hydrogen atom)   390
C-N   C#Cc1conc1[NH] + [CH3] (methyl radical)  330